# Conformers (calculated, gas phase, atoms numbered as in the SMILES, hydrogens last, ±0.4 kJ/mol)

## O=C(O)C[C@H]1CC[C@@H](C(F)F)C1=O

| conformer | shape | energy above the lowest (kJ/mol) |
| --- | --- | --- |
| 1 | O1-C2-O3-H14 1°; O1-C2-C4-C5 12°; C2-C4-C5-C6 72°; C7-C8-C9-F10 51° | 0.00 |
| 2 | O1-C2-O3-H14 -1°; O1-C2-C4-C5 -3°; C2-C4-C5-C6 -63°; C7-C8-C9-F10 -180° | 4.49 |
| 3 | O1-C2-O3-H14 -1°; O1-C2-C4-C5 -122°; C2-C4-C5-C6 66°; C7-C8-C9-F10 50° | 5.63 |
| 4 | O1-C2-O3-H14 178°; O1-C2-C4-C5 -119°; C2-C4-C5-C6 160°; C7-C8-C9-F10 -66°; hydrogen bond O3-H···O13 1.81 Å | 9.49 |
| 5 | O1-C2-O3-H14 1°; O1-C2-C4-C5 -46°; C2-C4-C5-C6 170°; C7-C8-C9-F10 53° | 12.19 |

## CO[C@H]1O[C@](N)(C(=O)O)[C@H]([N+](=O)[O-])C[C@](N)(O)[C@H]1Cl

| conformer | shape | energy above the lowest (kJ/mol) |
| --- | --- | --- |
| 1 | C1-O2-C3-O4 81°; O4-C5-N6-H24 -109°; O4-C5-C7-O8 126°; C5-C7-O9-H26 -178°; C5-C10-N11-O12 -79°; hydrogen bond N6-H···O8 2.13 Å; hydrogen bond N16-H···O2 2.14 Å | 0.00 |
| 2 | C1-O2-C3-O4 88°; O4-C5-N6-H24 58°; O4-C5-C7-O8 -67°; C5-C7-O9-H26 -177°; C5-C10-N11-O12 -33°; hydrogen bond N16-H···O2 2.17 Å | 3.08 |
| 3 | C1-O2-C3-O4 71°; O4-C5-N6-H24 -36°; O4-C5-C7-O8 6°; C5-C7-O9-H26 -179°; C5-C10-N11-O12 161° | 4.79 |
| 4 | C1-O2-C3-O4 68°; O4-C5-N6-H24 45°; O4-C5-C7-O8 -167°; C5-C7-O9-H26 177°; C5-C10-N11-O12 -8° | 9.73 |
| 5 | C1-O2-C3-O4 69°; O4-C5-N6-H24 47°; O4-C5-C7-O8 -63°; C5-C7-O9-H26 -177°; C5-C10-N11-O12 -50° | 12.27 |

## CO[C@H]1O[C@](N)(C(=O)O)[C@H]([N+](=O)[O-])C[C@@](N)(O)[C@H]1Cl

| conformer | shape | energy above the lowest (kJ/mol) |
| --- | --- | --- |
| 1 | C1-O2-C3-O4 86°; O4-C5-N6-H24 -124°; O4-C5-C7-O8 133°; C5-C7-O9-H26 -177°; C5-C10-N11-O12 -83°; hydrogen bond N6-H···O8 2.10 Å | 0.00 |
| 2 | C1-O2-C3-O4 69°; O4-C5-N6-H24 -72°; O4-C5-C7-O8 -63°; C5-C7-O9-H26 -177°; C5-C10-N11-O12 130° | 2.63 |
| 3 | C1-O2-C3-O4 84°; O4-C5-N6-H24 -81°; O4-C5-C7-O8 -38°; C5-C7-O9-H26 175°; C5-C10-N11-O12 85°; hydrogen bond N6-H···O12 2.18 Å | 4.51 |
| 4 | C1-O2-C3-O4 153°; O4-C5-N6-H24 -68°; O4-C5-C7-O8 -59°; C5-C7-O9-H26 -178°; C5-C10-N11-O12 139°; hydrogen bond N6-H···O2 2.30 Å | 11.57 |